## Computed bond lengths and angles of C=Cc1csc(C=O)n1 (gas phase, atoms numbered as in the SMILES, hydrogens last)

bond: length (Å)
C1=C2: 1.335
C2-C3: 1.459
C3:C4: 1.375
C4:S5: 1.703
S5:C6: 1.723
C6-C7: 1.473
C7=O8: 1.209
C6:N9: 1.304
N9:C3: 1.372

angle: value (degrees)
C1-C2-C3: 123.7
C2-C3-C4: 124.8
C2-C3-N9: 121.1
C4-C3-N9: 114.1
C3-C4-S5: 111.2
C4-S5-C6: 88.5
S5-C6-C7: 121.6
S5-C6-N9: 115.7
C7-C6-N9: 122.7
C6-C7-O8: 123.1
C6-N9-C3: 110.5